Computed enthalpies of isomers (isolated molecules, 298.15 K):

C9H6F3N3O (±0.7 kcal/mol):

isomer: enthalpy above the lowest of these (kcal/mol)
[N-]=[N+]=NC(=O)Cc1ccc(C(F)(F)F)cc1: 60.5
N#Cc1ccc(NC(=O)NC(F)(F)F)cc1: 17.0
NC(=O)c1nc2ccc(C(F)(F)F)cc2[nH]1: 0.0
FC(F)(F)Oc1cc(-c2ccncc2)n[nH]1: 49.0

C17H22N4O2S (±0.3 kcal/mol):

CS(=O)(=O)/C(=C/n1cnnc1)c1cccc(NC2CCCCC2)c1: 0.0
CS(=O)(=O)/C(=C\n1cnnc1)c1cccc(NC2CCCCC2)c1: 6.1

C13H18 (±0.2 kcal/mol):

Cc1cccc(/C=C\CC(C)C)c1: 1.8
Cc1cccc(/C=C/CC(C)C)c1: 0.0

C7H16O2SSi (±0.2 kcal/mol):

CS(=O)(=O)[C@@H]1CC[C@@H]([SiH3])CC1: 0.0
CS(=O)(=O)[C@@H]1CC[C@H]([SiH3])CC1: 1.7

C8H13NO2 (±0.2 kcal/mol):

CO/C=C/[C@H]1C[C@@H]1NC(C)=O: 0.0
CO/C=C\[C@H]1C[C@@H]1NC(C)=O: 0.9
CO/C=C/[C@H]1C[C@H]1NC(C)=O: 0.0
CO/C=C\[C@H]1C[C@H]1NC(C)=O: 1.2

C5H4F3N5O2 (±0.2 kcal/mol):

O/N=C\Nc1cnc(OC(F)(F)F)nn1: 0.0
O/N=C/Nc1cnc(OC(F)(F)F)nn1: 3.3

C9H10ClN7O3S (±0.9 kcal/mol):

NS(=O)(=O)Cc1ncccc1NC(=O)Nc1nc(Cl)n[nH]1: 0.0
CO[C@H](C(=O)SC)n1nc(CC(=O)n2ncnn2)nc1Cl: 68.4

C4H5NO2 (±0.17 kcal/mol):

N#C/C=C\COO: 0.0
N#C/C=C/COO: 0.3